Calculated reaction enthalpies from bond strengths (gas phase, 298.15 K, bond dissociation enthalpies in kcal/mol, ±0.5 kcal/mol)

CC(=O)C1COOC1 + OO → OC1COOC1 + CC(=O)O
Broken: C-C in CC(=O)C1COOC1 81.8, O-O in OO 50.1
Formed: C-O in OC1COOC1 95.3, C-O in CC(=O)O 109.3
ΔH = 131.9 - 204.6 = -72.7 kcal/mol